Tautomeric equilibria (calculated, isolated molecules, 298.15 K, machine-learned potential, ±0.03 eV):

tautomer A: tautomer B | ΔH (A to B) (eV) | ΔG (A to B) (eV) | B at equilibrium (%)
O=C(O)CC(=O)NCc1ccccc1: O=C(O)CC(O)=NCc1ccccc1 | 0.598 | 0.613 | <1
O=C(O)CC(=O)NCc1ccccc1: O=C(C=C(O)O)NCc1ccccc1 | 0.370 | 0.408 | <1
O=C(O)CC(=O)NCc1ccccc1: O=C(O)C=C(O)NCc1ccccc1 | 0.297 | 0.304 | <1
O=C(O)CC(=O)NCc1ccccc1: OC(O)=CC(O)=NCc1ccccc1 | 1.007 | 1.051 | <1
CCC=C(O)Cc1ccc(C(F)(F)F)cc1: CCCC(=O)Cc1ccc(C(F)(F)F)cc1 | -0.465 | -0.457 | >99
CCC=C(O)Cc1ccc(C(F)(F)F)cc1: CCCC(O)=Cc1ccc(C(F)(F)F)cc1 | -0.132 | -0.117 | 99